Computed reaction enthalpies from bond strengths (gas phase, 298.15 K, bond dissociation enthalpies in kJ/mol, from a machine-learned potential, ±2 kJ/mol):

FC(F)Nc1cnns1 + S (hydrogen sulfide) → FC(F)S + Nc1cnns1
Broken: C-N in FC(F)Nc1cnns1 333.8, S-H in S (hydrogen sulfide) 380.5
Formed: C-S in FC(F)S 316.5, N-H in Nc1cnns1 371.0
ΔH = 714.3 - 687.5 = 26.8 kJ/mol

C#CCCC(=O)F + ClCl (chlorine) → C#CCl (chloroacetylene) + O=C(F)CCCl
Broken: C-C in C#CCCC(=O)F 522.0, Cl-Cl in ClCl (chlorine) 242.0
Formed: C-Cl in C#CCl (chloroacetylene) 458.6, C-Cl in O=C(F)CCCl 349.3
ΔH = 764.0 - 807.9 = -43.9 kJ/mol

O=CCC[N+](=O)[O-] + [H][H] (hydrogen) → C=O (formaldehyde) + CC[N+](=O)[O-]
Broken: C-C in O=CCC[N+](=O)[O-] 352.7, H-H in [H][H] (hydrogen) 435.4
Formed: C-H in C=O (formaldehyde) 368.5, C-H in CC[N+](=O)[O-] 430.7
ΔH = 788.1 - 799.2 = -11.1 kJ/mol